Computed bond strengths (gas phase, 298.15 K, some bonds left out, machine-learned potential, ±2 kJ/mol):

**CN(C)CNC(=O)NCc1ccccc1**

bond,radicals formed,bond dissociation enthalpy (kJ/mol)
C-H,CN(C)CNC(=O)NCc1[c]cccc1 + [H],471
C-H,CN(C)CNC(=O)NCc1c[c]ccc1 + [H],471
C-H,CN(C)CNC(=O)NCc1cc[c]cc1 + [H],466
N-H,CN(C)C[N]C(=O)NCc1ccccc1 + [H],433
N-H,CN(C)CNC(=O)[N]Cc1ccccc1 + [H],430
C-N,CN(C)C[NH] + O=[C]NCc1ccccc1,401
C-C,[CH2]NC(=O)NCN(C)C + [c]1ccccc1,400
C-N,CN(C)CN[C]=O + [NH]Cc1ccccc1,397
C-H,[CH2]N(C)CNC(=O)NCc1ccccc1 + [H],394
C-H,CN(C)[CH]NC(=O)NCc1ccccc1 + [H],388
C-N,[CH2]N(C)C + [NH]C(=O)NCc1ccccc1,360
C-N,[CH3] + C[N]CNC(=O)NCc1ccccc1,336
C-H,CN(C)CNC(=O)N[CH]c1ccccc1 + [H],336
C-N,CN(C)CNC([NH])=O + [CH2]c1ccccc1,332
C-N,C[N]C + [CH2]NC(=O)NCc1ccccc1,324

**Cc1ccc(C(C=O)CB(O)O)cc1**

bond,radicals formed,bond dissociation enthalpy (kJ/mol)
B-O,Cc1ccc(C(C=O)C[B]O)cc1 + [OH],633
O-H,Cc1ccc(C(C=O)CB([O])O)cc1 + [H],484
C-H,Cc1c[c]c(C(C=O)CB(O)O)cc1 + [H],471
C-H,Cc1[c]cc(C(C=O)CB(O)O)cc1 + [H],471
C-B,[CH2]C(C=O)c1ccc(C)cc1 + O[B]O,440
C-C,[CH3] + O=CC(CB(O)O)c1cc[c]cc1,433
C-H,Cc1ccc(C([CH]B(O)O)C=O)cc1 + [H],403
C-H,Cc1ccc(C([C]=O)CB(O)O)cc1 + [H],378
C-H,[CH2]c1ccc(C(C=O)CB(O)O)cc1 + [H],374
C-C,Cc1cc[c]cc1 + O=C[CH]CB(O)O,370
C-H,Cc1ccc([C](C=O)CB(O)O)cc1 + [H],322
C-C,Cc1ccc([CH]CB(O)O)cc1 + [CH]=O,293
C-C,Cc1ccc([CH]C=O)cc1 + [CH2]B(O)O,286

**O=C(O)c1nc(S)cs1**

bond,radicals formed,bond dissociation enthalpy (kJ/mol)
C-H,O=C(O)c1nc(S)[c]s1 + [H],500
O-H,[O]C(=O)c1nc(S)cs1 + [H],470
C-O,O=[C]c1nc(S)cs1 + [OH],460
C-S,O=C(O)c1n[c]cs1 + [SH],375
S-H,O=C(O)c1nc([S])cs1 + [H],338

**C#Cc1cocc1C=O**

bond,radicals formed,bond dissociation enthalpy (kJ/mol)
C-C,[C]#C + O=Cc1[c]coc1,615
C-H,[C]#Cc1cocc1C=O + [H],547
C-H,C#Cc1[c]occ1C=O + [H],507
C-H,C#Cc1co[c]c1C=O + [H],506
C-C,C#Cc1[c]coc1 + [CH]=O,442
C-H,C#Cc1cocc1[C]=O + [H],379